## Bond dissociation enthalpies of C#CC1CC(C(C)=O)CO1, calculated (isolated molecules, 298.15 K, from a machine-learned potential, ±2 kJ/mol)

bond: radicals formed | bond dissociation enthalpy (kJ/mol)
C-C: C#CC1C[CH]CO1 + C[C]=O | 339
C-H: C#C[C]1CC(C(C)=O)CO1 + [H] | 348
C-C: C#CC1CC([C]=O)CO1 + [CH3] | 355
C-H: C#CC1C[C](C(C)=O)CO1 + [H] | 370
C-H: C#CC1CC(C(C)=O)[CH]O1 + [H] | 394
C-H: C#CC1CC(C([CH2])=O)CO1 + [H] | 403
C-H: C#CC1[CH]C(C(C)=O)CO1 + [H] | 416
C-C: [C]#C + CC(=O)C1C[CH]OC1 | 495
C-H: [C]#CC1CC(C(C)=O)CO1 + [H] | 555